**Enthalpies of isomers, computed (isolated molecules, 298.15 K)**

C5H8N2S (±0.8 kJ/mol)

| isomer | relative enthalpy (kJ/mol) |
| --- | --- |
| C/N=C(\C#N)CSC | 0 |
| C/N=C(/C#N)CSC | 17 |

C11H16O3 (±1 kJ/mol)

| isomer | relative enthalpy (kJ/mol) |
| --- | --- |
| CC(=O)CCC(=O)/C=C(\O)C1CCC1 | 0 |
| CC(=O)CCC(=O)/C=C(/O)C1CCC1 | 44 |

C9H16N2O3 (±1 kJ/mol)

| isomer | relative enthalpy (kJ/mol) |
| --- | --- |
| CN1C[C@H](O)C[C@H]2CC[C@@H]([N+](=O)[O-])[C@@H]21 | 0 |
| CN1C[C@H](O)C[C@H]2CC[C@H]([N+](=O)[O-])[C@@H]21 | 4 |
| CN1C[C@H](O)C[C@H]2CC[C@H]([N+](=O)[O-])[C@H]21 | 8 |
| CN1C[C@H](O)C[C@H]2CC[C@@H]([N+](=O)[O-])[C@H]21 | 19 |

C11H11N5O2S (±3 kJ/mol)

| isomer | relative enthalpy (kJ/mol) |
| --- | --- |
| CC(=O)Nc1cncc(S)c1C(=O)Nc1cc[nH]n1 | 0 |
| O=S(=O)(Nc1ncnc2c1CCN2)c1ccccn1 | 51 |
| CC(C)(C#N)c1nc2cnncc2nc1S(C)(=O)=O | 243 |
| C=C(c1ccnnc1)S(=O)(=O)Nc1ccc(C)nn1 | 299 |

C5H9FN2O3 (±0.9 kJ/mol)

| isomer | relative enthalpy (kJ/mol) |
| --- | --- |
| CO/C(CCF)=N/C[N+](=O)[O-] | 0 |
| CO/C(CCF)=N\C[N+](=O)[O-] | 15 |

C15H21ClF3N3O2 (±1.4 kJ/mol)

| isomer | relative enthalpy (kJ/mol) |
| --- | --- |
| NC[C@H]1C[C@H](Cl)C[C@@H](O[C@H]2CCc3n[nH]cc3C2)[C@@H]1OC(F)(F)F | 0 |
| NC[C@H]1C[C@H](Cl)C[C@H](O[C@@H]2CCc3n[nH]cc3C2)[C@@H]1OC(F)(F)F | 7 |
| NC[C@H]1C[C@H](Cl)C[C@H](O[C@H]2CCc3n[nH]cc3C2)[C@H]1OC(F)(F)F | 9 |
| NC[C@H]1C[C@H](Cl)C[C@H](O[C@H]2CCc3n[nH]cc3C2)[C@@H]1OC(F)(F)F | 17 |